## Conformers (calculated, isolated molecules, atoms numbered as in the SMILES, hydrogens last, machine-learned potential, ±0.004 eV)

### C(=N\[C@@H]1CCc2ccsc2O1)/c1ccccc1

conformer: shape | relative energy (eV)
1: C1-N2-C3-C4 125°; N2-C1-C12-C13 -2° | 0.000
2: C1-N2-C3-C4 118°; N2-C1-C12-C13 -180° | 0.058
3: C1-N2-C3-C4 -116°; N2-C1-C12-C13 -177° | 0.112

### c1ccc(C[C@@H]2CN2c2cccs2)cc1

1: C3-C4-C5-C6 98°; C4-C5-C6-C7 148°; C7-N8-C9-C10 -42° | 0.000
2: C3-C4-C5-C6 107°; C4-C5-C6-C7 151°; C7-N8-C9-C10 121° | 0.000
3: C3-C4-C5-C6 90°; C4-C5-C6-C7 -87°; C7-N8-C9-C10 -40° | 0.053
4: C3-C4-C5-C6 88°; C4-C5-C6-C7 -91°; C7-N8-C9-C10 112° | 0.063

### CN(/C=C/N)CCN

1: C1-N2-C3-C4 3°; C3-C4-N5-H14 -11°; C1-N2-C6-C7 62°; N2-C6-C7-N8 63°; C6-C7-N8-H20 -56° | 0.000
2: C1-N2-C3-C4 -134°; C3-C4-N5-H14 9°; C1-N2-C6-C7 -148°; N2-C6-C7-N8 63°; C6-C7-N8-H20 -175° | 0.000
3: C1-N2-C3-C4 4°; C3-C4-N5-H14 -10°; C1-N2-C6-C7 67°; N2-C6-C7-N8 178°; C6-C7-N8-H20 -69° | 0.025
4: C1-N2-C3-C4 4°; C3-C4-N5-H14 -132°; C1-N2-C6-C7 68°; N2-C6-C7-N8 178°; C6-C7-N8-H20 68° | 0.029
5: C1-N2-C3-C4 4°; C3-C4-N5-H14 12°; C1-N2-C6-C7 74°; N2-C6-C7-N8 -71°; C6-C7-N8-H20 -67° | 0.047

### COC(=O)[C@@H]1CCc2cncnc21

1: C1-O2-C3-O4 3°; O2-C3-C5-C6 -152° | 0.000
2: C1-O2-C3-O4 3°; O2-C3-C5-C6 -146° | 0.003
3: C1-O2-C3-O4 -1°; O2-C3-C5-C6 69° | 0.032
4: C1-O2-C3-O4 -3°; O2-C3-C5-C6 62° | 0.036